Conformers (calculated, gas phase, atoms numbered as in the SMILES, hydrogens last, machine-learned potential, ±0.1 kcal/mol):

CSC1(CO)CC1

conformer: shape | ΔE (kcal/mol)
- 1: C1-S2-C3-C4 75°; S2-C3-C4-O5 59°; C3-C4-O5-H13 -48° | 0.00
- 2: C1-S2-C3-C4 93°; S2-C3-C4-O5 -55°; C3-C4-O5-H13 67° | 1.29
- 3: C1-S2-C3-C4 77°; S2-C3-C4-O5 -68°; C3-C4-O5-H13 -59° | 1.72
- 4: C1-S2-C3-C4 -78°; S2-C3-C4-O5 179°; C3-C4-O5-H13 81° | 2.11
- 5: C1-S2-C3-C4 79°; S2-C3-C4-O5 -179°; C3-C4-O5-H13 80° | 2.20

CCC/C=C/CC1CC1

- 1: C1-C2-C3-C4 178°; C2-C3-C4-C5 116°; C4-C5-C6-C7 118°; C5-C6-C7-C8 153° | 0.00
- 2: C1-C2-C3-C4 66°; C2-C3-C4-C5 -116°; C4-C5-C6-C7 -118°; C5-C6-C7-C8 -153° | 0.00
- 3: C1-C2-C3-C4 -178°; C2-C3-C4-C5 -119°; C4-C5-C6-C7 119°; C5-C6-C7-C8 83° | 0.02
- 4: C1-C2-C3-C4 -65°; C2-C3-C4-C5 120°; C4-C5-C6-C7 -118°; C5-C6-C7-C8 -154° | 0.08
- 5: C1-C2-C3-C4 65°; C2-C3-C4-C5 -118°; C4-C5-C6-C7 -117°; C5-C6-C7-C8 153° | 0.12

CC(=O)NCOC(=O)[C@H](N)Br

- 1: C1-C2-N4-C5 -171°; C2-N4-C5-O6 88°; N4-C5-O6-C7 67°; C5-O6-C7-O8 5°; O6-C7-C9-N10 -151° | 0.00
- 2: C1-C2-N4-C5 -176°; C2-N4-C5-O6 87°; N4-C5-O6-C7 69°; C5-O6-C7-O8 -2°; O6-C7-C9-N10 41° | 1.03
- 3: C1-C2-N4-C5 -13°; C2-N4-C5-O6 -77°; N4-C5-O6-C7 -74°; C5-O6-C7-O8 3°; O6-C7-C9-N10 -153° | 2.41
- 4: C1-C2-N4-C5 -14°; C2-N4-C5-O6 -73°; N4-C5-O6-C7 174°; C5-O6-C7-O8 7°; O6-C7-C9-N10 -154° | 3.22
- 5: C1-C2-N4-C5 -173°; C2-N4-C5-O6 87°; N4-C5-O6-C7 166°; C5-O6-C7-O8 -2°; O6-C7-C9-N10 37° | 4.37

CC(=O)NC#C[C@]1(S(C)(=O)=O)NCO[C@](C)(C(C)=O)[C@H]1C

- 1: C1-C2-N4-C5 0°; C6-C7-S8-C9 -64°; O14-C15-C17-C18 -22° | 0.00
- 2: C1-C2-N4-C5 176°; C6-C7-S8-C9 -64°; O14-C15-C17-C18 -24° | 0.49
- 3: C1-C2-N4-C5 -178°; C6-C7-S8-C9 39°; O14-C15-C17-C18 -21°; C6 on C7 equatorial; S8 on C7 axial; C16 on C15 axial; C17 on C15 equatorial; C21 on C20 equatorial | 0.90
- 4: C1-C2-N4-C5 -5°; C6-C7-S8-C9 45°; O14-C15-C17-C18 -22°; C6 on C7 equatorial; S8 on C7 axial; C16 on C15 axial; C17 on C15 equatorial; C21 on C20 equatorial | 1.61
- 5: C1-C2-N4-C5 1°; C6-C7-S8-C9 36°; O14-C15-C17-C18 -20°; C6 on C7 equatorial; S8 on C7 axial; C16 on C15 axial; C17 on C15 equatorial; C21 on C20 equatorial | 1.76

C#Cc1cnnc2c1CCC[C@H]2OC

- 1: C11-C12-O13-C14 -165° | 0.00
- 2: C11-C12-O13-C14 -146° | 2.37
- 3: C11-C12-O13-C14 67° | 4.45

CO[C@H]1CCC=C[C@H]1C(C)(C)C

- 1: C1-O2-C3-C4 72°; C7-C8-C9-C10 170° | 0.00
- 2: C1-O2-C3-C4 151°; C7-C8-C9-C10 -45° | 2.81
- 3: C1-O2-C3-C4 74°; C7-C8-C9-C10 -41° | 3.04